# Geometry and vibrations, computed (isolated molecules, Å, at the energy minimum)

## CO[P@](=O)(O)OC[S@](C)=O, C3H9O5PS

Harmonic vibrations (cm^-1): 42, 60, 79, 115, 157, 188, 198, 226, 252, 311, 326, 350, 383, 450, 477, 519, 541, 656, 709, 764, 829, 848, 912, 966, 980, 1003, 1069, 1097, 1144, 1193, 1218, 1248, 1288, 1336, 1352, 1372, 1456, 1464, 1475, 1488, 1509, 1518, 3054, 3057, 3064, 3134, 3142, 3160, 3172, 3173, 3246
Zero-point energy: 369.5 kJ/mol
Entropy at 298.15 K (vibrations below 60 cm^-1 counted as 60): 453.0 J/(mol K)
Rotational constants (GHz): 1.891, 0.688, 0.640

19
CO[P@](=O)(O)OC[S@](C)=O C3H9O5PS
O 2.457 -0.350 -1.226
H -2.432 2.786 -0.934
S -2.173 0.724 0.142
H 2.433 -0.777 2.177
H 0.341 1.269 0.836
H -2.551 1.434 -2.093
H 3.052 -1.963 1.000
C -2.000 1.839 -1.246
H -0.946 1.953 -1.484
O -0.078 -0.375 -1.181
H -1.965 -1.089 -1.375
P 1.296 -0.229 -0.369
H -1.203 -1.420 0.211
O 1.088 -1.369 0.708
O 1.217 1.130 0.394
C 2.189 -1.656 1.583
H 1.864 -2.461 2.232
O -1.279 1.250 1.223
C -1.310 -0.697 -0.597

## CO[P@](=O)(O)OC[S@@](C)=O, C3H9O5PS

Harmonic vibrations (cm^-1): 52, 65, 67, 98, 179, 196, 206, 226, 243, 312, 326, 348, 386, 435, 502, 512, 545, 658, 708, 741, 769, 851, 912, 964, 998, 1009, 1072, 1108, 1137, 1194, 1222, 1241, 1278, 1317, 1333, 1353, 1457, 1468, 1476, 1487, 1510, 1518, 3051, 3057, 3058, 3129, 3144, 3158, 3171, 3176, 3327
Zero-point energy: 369.4 kJ/mol
Entropy at 298.15 K (vibrations below 60 cm^-1 counted as 60): 453.9 J/(mol K)
Rotational constants (GHz): 2.136, 0.628, 0.603

19
CO[P@](=O)(O)OC[S@@](C)=O C3H9O5PS
P 1.109 0.043 -0.724
H -2.430 -2.423 1.743
C -2.128 -1.422 1.450
C -0.223 0.493 1.459
H -0.996 1.182 1.798
H -1.998 -1.356 0.372
H 0.761 0.807 1.810
O 1.093 -1.503 -0.882
H -2.851 -0.691 1.807
O 0.413 -2.082 1.622
H 0.909 -1.920 -0.005
O 0.771 0.487 -2.183
H 0.222 2.486 -2.111
O -0.264 0.401 0.060
S -0.551 -1.118 2.241
O 2.251 0.683 -0.085
C 0.996 1.856 -2.545
H 0.941 1.898 -3.627
H 1.975 2.179 -2.201

## C=CCOC/C=C/c1ccc(Cl)cc1, C12H13ClO

Harmonic vibrations (cm^-1): 13, 25, 41, 61, 103, 136, 176, 190, 198, 260, 300, 331, 347, 401, 414, 455, 501, 544, 566, 615, 643, 694, 719, 812, 837, 846, 865, 922, 944, 962, 977, 981, 996, 1014, 1015, 1033, 1045, 1102, 1112, 1122, 1127, 1173, 1199, 1231, 1267, 1278, 1305, 1319, 1323, 1330, 1356, 1397, 1426, 1438, 1454, 1496, 1512, 1532, 1614, 1643, 1700, 1706, 2965, 2996, 3006, 3089, 3133, 3155, 3159, 3168, 3180, 3194, 3212, 3214, 3257
Zero-point energy: 573.4 kJ/mol
Entropy at 298.15 K (vibrations below 60 cm^-1 counted as 60): 499.7 J/(mol K)
Rotational constants (GHz): 1.796, 0.178, 0.172

27
C=CCOC/C=C/c1ccc(Cl)cc1 C12H13ClO
C 0.962 -3.743 -2.441
H -0.713 0.937 -1.126
H 0.403 3.159 -0.493
C 1.094 0.042 -0.496
H -2.625 3.784 2.006
H 0.118 1.711 2.698
H -0.980 -1.029 -1.962
C -2.756 3.125 2.850
O -0.740 2.600 1.050
H -0.966 0.676 1.774
C -0.111 -1.669 -1.898
H 2.992 -1.815 -0.566
Cl 0.920 -5.286 -3.223
C -0.825 1.703 2.133
C 1.018 -1.251 -1.184
C 0.359 2.320 0.201
C -1.954 2.079 3.033
H -1.020 -3.224 -3.070
C -0.145 -2.904 -2.524
C 0.196 1.031 -0.541
C 2.094 -3.359 -1.740
H 1.291 2.302 0.779
C 2.111 -2.118 -1.116
H 1.986 0.192 0.107
H -2.096 1.424 3.885
H -3.556 3.333 3.545
H 2.944 -4.022 -1.683

## C=CCOC/C=C\c1ccc(Cl)cc1, C12H13ClO

Harmonic vibrations (cm^-1): 26, 48, 61, 78, 108, 128, 174, 200, 269, 301, 327, 356, 382, 410, 417, 438, 476, 555, 596, 642, 666, 688, 727, 765, 814, 844, 861, 921, 948, 958, 967, 969, 986, 998, 1009, 1025, 1035, 1075, 1115, 1120, 1123, 1188, 1197, 1212, 1254, 1294, 1311, 1314, 1330, 1333, 1374, 1389, 1423, 1449, 1460, 1502, 1505, 1530, 1609, 1643, 1690, 1693, 3017, 3057, 3096, 3107, 3136, 3144, 3160, 3168, 3182, 3195, 3213, 3214, 3231
Zero-point energy: 575.6 kJ/mol
Entropy at 298.15 K (vibrations below 60 cm^-1 counted as 60): 489.4 J/(mol K)
Rotational constants (GHz): 1.084, 0.347, 0.301

27
C=CCOC/C=C\c1ccc(Cl)cc1 C12H13ClO
C 1.079 -2.152 1.997
C 1.707 -2.309 0.768
H 2.636 1.252 -1.046
C -2.458 -0.091 -0.999
H -2.126 0.765 -2.931
C 0.879 0.206 1.621
C -1.643 0.721 -1.956
H 1.053 2.903 -1.593
H -3.476 0.245 -0.837
C 1.478 0.075 0.366
H -0.971 -1.495 -0.488
C -0.660 2.221 -0.419
H -2.613 -1.722 0.330
O -1.529 2.077 -1.536
H 2.394 -1.311 -0.993
C 0.674 -0.900 2.437
H -0.879 3.203 -0.002
H -0.889 1.466 0.333
H 0.587 1.185 1.974
Cl 0.813 -3.537 3.001
H -0.652 0.272 -2.082
H 0.209 -0.794 3.406
C 1.909 -1.194 -0.033
C 0.769 2.150 -0.867
C 1.672 1.213 -0.549
C -1.992 -1.157 -0.350
H 2.030 -3.289 0.449

## CNc1nnc(Cc2ccncc2C(C)(C)C)nc1CBr, C15H20BrN5

Harmonic vibrations (cm^-1): 13, 25, 33, 58, 87, 93, 97, 121, 147, 156, 171, 190, 199, 206, 227, 243, 271, 299, 319, 326, 372, 374, 374, 402, 411, 440, 468, 474, 484, 527, 542, 580, 583, 602, 610, 644, 700, 733, 750, 784, 813, 824, 843, 870, 875, 902, 942, 947, 951, 954, 966, 1000, 1005, 1046, 1057, 1075, 1078, 1121, 1136, 1147, 1156, 1164, 1175, 1192, 1229, 1234, 1242, 1249, 1257, 1265, 1302, 1316, 1348, 1354, 1401, 1403, 1406, 1428, 1437, 1444, 1469, 1471, 1478, 1490, 1491, 1496, 1502, 1511, 1512, 1518, 1529, 1532, 1541, 1590, 1597, 1618, 1635, 3032, 3033, 3038, 3041, 3082, 3099, 3102, 3106, 3110, 3116, 3121, 3141, 3153, 3157, 3168, 3184, 3185, 3192, 3213, 3596
Zero-point energy: 888.5 kJ/mol
Entropy at 298.15 K (vibrations below 60 cm^-1 counted as 60): 625.4 J/(mol K)
Rotational constants (GHz): 0.399, 0.130, 0.109

41
CNc1nnc(Cc2ccncc2C(C)(C)C)nc1CBr C15H20BrN5
Br -4.492 0.902 -2.377
C -2.266 -1.754 -2.136
H -0.339 2.413 1.740
H 1.297 2.624 3.545
N 0.027 -1.775 -2.010
H 1.335 -2.487 0.201
H 2.821 1.970 -0.455
C 1.494 -0.395 0.655
H 0.089 2.137 0.066
H 2.963 3.499 0.404
N -1.172 -0.040 -0.923
H -2.826 -4.298 -3.000
C 1.259 -0.074 -0.811
C -0.032 -0.667 -1.293
H 1.709 -3.213 2.540
C 1.907 -0.008 2.968
N -3.421 -2.347 -2.557
H -2.801 -3.217 -4.389
C 2.074 2.790 2.800
C 0.432 2.593 0.990
H -4.265 -0.691 -0.491
H 2.112 3.860 2.593
H 1.235 0.991 -0.998
H -4.356 -3.774 -3.724
H 3.875 2.088 0.946
C 1.496 -1.752 0.979
H 0.508 3.671 0.834
C -2.293 -0.580 -1.331
H 3.035 2.500 3.226
C 1.717 0.534 1.688
C 1.779 2.052 1.490
H -3.362 0.823 -0.157
H 2.078 0.651 3.805
C 2.922 2.416 0.530
H -4.187 -1.711 -2.711
N -1.112 -2.329 -2.448
N 1.903 -1.304 3.285
C -3.566 0.043 -0.881
H 2.067 -0.508 -1.400
C 1.703 -2.161 2.285
C -3.343 -3.470 -3.477

## O=[N+]([O-])c1ccc(CC(O)(O)O)cc1, C8H9NO5

Harmonic vibrations (cm^-1): 35, 54, 56, 75, 146, 180, 218, 272, 296, 301, 328, 357, 415, 421, 433, 493, 529, 533, 561, 618, 641, 670, 713, 764, 826, 842, 855, 875, 888, 933, 987, 1000, 1037, 1044, 1073, 1121, 1134, 1147, 1199, 1210, 1233, 1305, 1335, 1344, 1345, 1386, 1388, 1446, 1454, 1483, 1536, 1586, 1650, 1655, 3077, 3134, 3185, 3205, 3235, 3235, 3810, 3813, 3839
Zero-point energy: 454.3 kJ/mol
Entropy at 298.15 K (vibrations below 60 cm^-1 counted as 60): 474.6 J/(mol K)
Rotational constants (GHz): 2.033, 0.311, 0.293

23
O=[N+]([O-])c1ccc(CC(O)(O)O)cc1 C8H9NO5
H 1.706 -2.032 -3.311
C -0.426 1.649 1.421
O 1.588 -1.917 -1.177
H -2.154 -1.195 2.097
O -2.285 0.162 4.054
O 1.838 -1.085 -3.226
C 0.064 -0.157 -1.885
H -0.595 -0.893 -2.340
C -0.393 0.163 -0.490
H 1.352 -1.713 -0.267
C -1.158 -0.758 0.228
N -1.602 0.999 3.481
C 1.478 -0.736 -1.928
C -1.183 0.708 2.104
H -0.157 2.572 1.909
H 0.067 0.735 -2.509
O 2.341 0.247 -1.473
C -1.559 -0.495 1.532
H 0.568 2.079 -0.424
H -1.449 -1.689 -0.241
H 3.233 -0.068 -1.644
C -0.033 1.367 0.122
O -1.242 2.059 3.970